Table of single atoms of Si, Si22, computed:

Start (Å):
Si (-4.97, -3.32, -0.01); Si (-2.76, -3.43, -0.02); Si (-0.27, -3.33, -0.02); Si (2.07, -3.37, -0.06); Si (4.50, -3.33, 0.05); Si (5.03, -1.46, 0.01); Si (5.03, 1.07, 0.16); Si (5.04, 3.39, -0.03); Si (2.72, 3.29, 0.12); Si (0.18, 3.42, 0.01); Si (-2.20, 3.34, 0.05); Si (-4.54, 3.45, 0.02); Si (-5.10, 1.42, -0.02); Si (-5.01, -0.98, 0.09); Si (-4.98, -3.37, -2.50); Si (-5.00, -3.40, -5.06); Si (-5.15, 3.48, -2.57); Si (-5.01, 3.36, -5.09); Si (5.03, -3.38, -2.51); Si (5.11, -3.36, -5.02); Si (5.07, 3.29, -2.59); Si (5.03, 3.36, -4.97)

Relaxed: Si22
Energy released: 722 kcal/mol, ±2%

Relaxed positions (Å):
Si -2.48 -2.44 -0.94
Si -0.29 -1.40 -0.78
Si 0.57 -0.53 1.26
Si 1.51 -2.96 -1.05
Si 3.73 -3.10 0.04
Si 4.72 -1.82 -1.91
Si 2.66 -0.97 -0.14
Si 2.57 1.38 0.07
Si 0.32 1.72 0.52
Si -0.24 3.42 -1.00
Si -2.20 1.85 -0.20
Si -3.97 3.35 -0.44
Si -4.29 1.58 -2.01
Si -3.02 -0.16 -1.04
Si -1.75 -1.37 -2.87
Si -1.01 0.00 -4.66
Si -2.35 3.52 -2.22
Si -2.17 1.24 -3.04
Si 3.25 -3.67 -2.46
Si 2.46 -1.32 -2.46
Si 1.32 1.90 -1.86
Si 0.49 -0.06 -2.79